## Reaction energies, calculated (gas phase, 298.15 K, machine-learned potential, ±0.03 eV)

{"reaction": "CSc1nccs1 + hydrogen peroxide (OO) → CS(=O)c1nccs1 + water (O)", "delta_h_ev": -2.070, "delta_g_ev": -2.005}
{"reaction": "C[Si](C)(C)C1CC(=O)NC1=O + chlorine (ClCl) → C[Si](C)(C)C1(Cl)CC(=O)NC1=O + hydrogen chloride (Cl)", "delta_h_ev": -1.126, "delta_g_ev": -1.093}
{"reaction": "COC(O)CNC(C)=O + chlorine (ClCl) → COC(O)CNC(=O)CCl + hydrogen chloride (Cl)", "delta_h_ev": -1.145, "delta_g_ev": -1.092}
{"reaction": "bromocyclobutane (BrC1CCC1) + ammonia (N) → aminocyclobutane (NC1CCC1) + hydrogen bromide (Br)", "delta_h_ev": 0.200, "delta_g_ev": 0.228}